Reaction energies, calculated (gas phase, 298.15 K, machine-learned potential, ±0.7 kcal/mol)

| reaction | type | ΔH (kcal/mol) |
| --- | --- | --- |
| O=C(c1ccncc1)C1CC1 + hydrogen ([H][H]) -> CC(C)C(=O)c1ccncc1 | opening of the three-membered ring with hydrogen | -34.9 |
| O=C(c1ccncc1)C1CC1 + methanol (CO) -> COC(O)(c1ccncc1)C1CC1 | addition of methanol to the carbonyl group | -7.1 |
| O=C(c1ccncc1)C1CC1 + hydroxylamine (NO) -> ON=C(c1ccncc1)C1CC1 + water (O) | oxime formation | -7.7 |
| O=C(c1ccncc1)C1CC1 + chlorine (ClCl) -> O=C(c1ccncc1)C1CC1Cl + hydrogen chloride (Cl) | chlorination of a saturated carbon | -27.4 |